## Bonds broken and formed, computed (isolated molecules, 298.15 K, bond dissociation enthalpies in kJ/mol, ±2 kJ/mol)

N#CC(N)(CO)C(F)(F)F + methane, C -> acetonitrile, CC#N + NC(CO)C(F)(F)F: ΔH -18.7 kJ/mol
  broken: C-C in N#CC(N)(CO)C(F)(F)F 442.2, C-H in methane, C 438.0
  formed: C-C in acetonitrile, CC#N 511.7, C-H in NC(CO)C(F)(F)F 387.2